Electron affinities of radicals, calculated (isolated molecules, 298.15 K, ±2 kJ/mol)

radical: anion; electron affinity (kJ/mol)
[O]c1ccc[nH]1: [O-]c1ccc[nH]1; 135.6
OC1=CC=C[N]1: Oc1ccc[n-]1; 173.6
[O]c1ccc(C(F)(F)F)[nH]1: [O-]c1ccc(C(F)(F)F)[nH]1; 208.8
[O]Cc1ccc[nH]1: [O-]Cc1ccc[nH]1; 225.3
OCC1=CC=C[N]1: OCc1ccc[n-]1; 226.8
[O]Cc1ccc(Cc2ccccc2)[nH]1: [O-]Cc1ccc(Cc2ccccc2)[nH]1; 229.8
OCC1=CC=C(F)[N]1: OCc1ccc(F)[n-]1; 233.0
OCC1=CC=C(c2ccccc2)[N]1: OCc1ccc(-c2ccccc2)[n-]1; 236.6
[O]Cc1ccc(C2CO2)[nH]1: [O-]Cc1ccc(C2CO2)[nH]1; 237.5
[O]Cc1ccc(CO)[nH]1: [O-]Cc1ccc(CO)[nH]1; 238.2
OCC1=CC=C(Cc2ccccc2)[N]1: OCc1ccc(Cc2ccccc2)[n-]1; 240.9
OC1=CC=C(C(F)(F)F)[N]1: Oc1ccc(C(F)(F)F)[n-]1; 243.9
[O]Cc1ccc([SiH3])[nH]1: [O-]Cc1ccc([SiH3])[nH]1; 245.3
[O]Cc1ccc(-c2ccccc2)[nH]1: [O-]Cc1ccc(-c2ccccc2)[nH]1; 247.3
OCC1=CC=C(CO)[N]1: OCc1ccc(CO)[n-]1; 248.8
OCC1=CC=C(C2CO2)[N]1: OCc1ccc(C2CO2)[n-]1; 249.7
OB(O)C1=CC=C[N]1: OB(O)c1ccc[n-]1; 255.1
OCCC1=CC=C(c2ccc(Cl)cc2)[N]1: OCCc1ccc(-c2ccc(Cl)cc2)[n-]1; 257.7
OCC1=CC=C([SiH3])[N]1: OCc1ccc([SiH3])[n-]1; 264.0
O=[N+]([O-])C1=CC=C[N]1: O=[N+]([O-])c1ccc[n-]1; 323.6
[O]B(O)c1ccc[nH]1: [O-]B(O)c1ccc[nH]1; 328.0